Computed bond dissociation enthalpy by substituent (isolated molecules, 298.15 K, from a machine-learned potential, ±2 kJ/mol)

substituent: molecule, product, bond dissociation enthalpy (kJ/mol)
- methoxymethyl: COCC(CO)C[Si](C)(C)C, COCC(C[O])C[Si](C)(C)C + [H], 436
- H: C[Si](C)(C)CCCO, C[Si](C)(C)CCC[O] + [H], 438
- carboxymethyl: C[Si](C)(C)CC(CO)CC(=O)O, C[Si](C)(C)CC(C[O])CC(=O)O + [H], 441
- dimethylphosphino: CP(C)C(CO)C[Si](C)(C)C, CP(C)C(C[O])C[Si](C)(C)C + [H], 441
- acetoxy: CC(=O)OC(CO)C[Si](C)(C)C, CC(=O)OC(C[O])C[Si](C)(C)C + [H], 444
- isopropenyl: C=C(C)C(CO)C[Si](C)(C)C, C=C(C)C(C[O])C[Si](C)(C)C + [H], 446
- dihydroxyboryl: C[Si](C)(C)CC(CO)B(O)O, C[Si](C)(C)CC(C[O])B(O)O + [H], 447